# Computed isomers (gas phase, 298.15 K, machine-learned potential, ±0.2 kcal/mol)

## C6H12O4S

isomer,ΔH relative to the lowest isomer listed (kcal/mol)
CCC/C=C/COS(=O)(=O)O,0.3
CCC/C=C\COS(=O)(=O)O,0.0

## C11H12NOP

isomer,ΔH relative to the lowest isomer listed (kcal/mol)
CP(C)[C@H]1O[C@H]1c1ccc(C#N)cc1,1.2
CP(C)[C@H]1O[C@@H]1c1ccc(C#N)cc1,0.0